Reaction enthalpies from bond strengths (computed, isolated molecules, 298.15 K, bond dissociation enthalpies in kJ/mol, machine-learned potential, ±2 kJ/mol)

COC(=O)c1ncc(C#N)cn1 + hydrogen bromide (Br) → bromomethane (CBr) + N#Cc1cnc(C(=O)O)nc1: ΔH -24 kJ/mol
  broken: C-O in COC(=O)c1ncc(C#N)cn1 366, Br-H in hydrogen bromide (Br) 365
  formed: C-Br in bromomethane (CBr) 294, O-H in N#Cc1cnc(C(=O)O)nc1 461

COC(=O)c1ncc(C(C)=O)cn1 + chloromethane (CCl) → methane (C) + COC(=O)c1ncc(C(C)=O)c(Cl)n1: ΔH -12 kJ/mol
  broken: H-C in COC(=O)c1ncc(C(C)=O)cn1 442, C-Cl in chloromethane (CCl) 350
  formed: H-C in methane (C) 438, C-Cl in COC(=O)c1ncc(C(C)=O)c(Cl)n1 366